**Electron affinities of radicals, computed (gas phase, 298.15 K, ±0.5 kcal/mol)**

radical,anion,electron affinity (kcal/mol)
c1csc(C2C[N]2)c1,c1csc(C2C[N-]2)c1,31.2
CCc1ncc([NH])cn1,CCc1ncc([NH-])cn1,47.4
[CH2]C(=O)OCC(C)CC(C)C,[CH2-]C(=O)OCC(C)CC(C)C,42.6
[O]C(=O)CC1C=CC(C2CO2)C=C1,O=C([O-])CC1C=CC(C2CO2)C=C1,83.8
O=C(O)[CH]C1C=CC(C2CO2)C=C1,O=C(O)[CH-]C1C=CC(C2CO2)C=C1,47.6
[O]CCC=CC=C=O,O=C=CC=CCC[O-],47.8